**Arch cut from gold, Au34, calculated**

Root-mean-square spreads of the atoms along three axes (Å): as cut 6.2 × 3.5 × 1.0, relaxed 3.0 × 2.2 × 1.7

Energy released: 23.8 eV, error not measured

---

**Cup cut from magnesium oxide, Mg27O27, heated, 1.5 ps at each temperature**

temperature (K)  bonds left from before heating  pieces  outcome
300              100%                            1       holds its shape
700              97%                             1       bends but holds
1100             97%                             1       bends but holds
1600             97%                             1       bends but holds
2200             97%                             1       bends but holds

Relaxed (Å):
O -3.53 -1.50 0.09
Mg -3.69 -1.57 2.10
O -3.59 -1.44 4.12
Mg -4.46 0.12 0.13
O -4.79 0.05 2.06
Mg -4.52 0.18 4.00
O -4.59 1.97 0.01
Mg -4.80 2.04 2.03
O -4.65 2.04 4.05
Mg -3.61 3.56 0.09
O -3.88 3.78 2.02
Mg -3.67 3.62 3.96
Mg -1.98 -2.52 0.21
O -2.06 -2.69 2.15
Mg -2.04 -2.46 4.08
O -2.04 4.58 0.04
Mg -2.12 4.67 2.03
O -2.10 4.64 4.02
Mg 0.69 -4.63 0.33
O 0.70 -4.54 2.22
Mg 0.63 -4.57 4.10
O -0.07 -2.77 0.03
Mg -0.11 -2.80 2.18
O -0.14 -2.71 4.32
Mg -0.14 4.61 -0.03
O -0.14 4.78 2.06
Mg -0.20 4.68 4.14
O 0.76 6.56 0.09
Mg 0.68 6.46 2.04
O 0.69 6.62 3.99
Mg 1.18 -1.32 0.23
O 1.03 -1.21 2.17
Mg 1.12 -1.26 4.12
O 2.57 -0.07 0.01
Mg 2.54 0.01 2.17
O 2.51 -0.00 4.33
Mg 2.58 1.99 0.07
O 2.55 1.96 2.14
Mg 2.52 2.05 4.21
O 1.15 3.23 0.11
Mg 1.08 3.21 2.10
O 1.09 3.29 4.09
Mg 4.55 -0.04 0.20
O 4.47 -0.14 2.20
Mg 4.49 0.02 4.20
O 4.55 2.01 0.13
Mg 4.52 2.06 2.17
O 4.49 2.08 4.21
O 6.50 -0.10 0.28
O 6.44 -0.04 4.19
Mg 6.45 1.79 0.31
Mg 6.40 1.85 4.09
O 6.56 2.06 2.20
Mg 6.46 -0.12 2.23

---

**Stick-man cut from silicon, H32Si22, heated, 1.5 ps at each temperature**

temperature (K)  bonds left from before heating  pieces  outcome
300              100%                            1       holds its shape
700              100%                            1       holds its shape
1100             100%                            1       holds its shape
1600             100%                            1       holds its shape
2200             100%                            1       holds its shape